Bond lengths and angles (calculated, gas phase, atoms numbered as in the SMILES, hydrogens last)

**O=C(Cl)n1nc([N+](=O)[O-])nc1Br**

| bond | length (Å) |
| --- | --- |
| O1=C2 | 1.183 |
| C2-Cl3 | 1.723 |
| C2-N4 | 1.419 |
| N4:N5 | 1.360 |
| N5:C6 | 1.304 |
| C6-N7 | 1.460 |
| N7=O8 | 1.217 |
| N7-O9 | 1.218 |
| C6:N10 | 1.354 |
| N10:C11 | 1.305 |
| C11-Br12 | 1.840 |
| C11:N4 | 1.380 |

| angle | value (degrees) |
| --- | --- |
| O1-C2-Cl3 | 124.5 |
| O1-C2-N4 | 122.5 |
| Cl3-C2-N4 | 113.0 |
| C2-N4-N5 | 122.2 |
| C2-N4-C11 | 128.8 |
| N5-N4-C11 | 109.1 |
| N4-N5-C6 | 101.2 |
| N5-C6-N7 | 120.5 |
| N5-C6-N10 | 117.7 |
| N7-C6-N10 | 121.8 |
| C6-N7-O8 | 116.3 |
| C6-N7-O9 | 116.5 |
| O8-N7-O9 | 127.2 |
| C6-N10-C11 | 101.8 |

**O=C(Cn1cc(CO)c2cnncc21)c1ccccc1Br**

| bond | length (Å) |
| --- | --- |
| O1=C2 | 1.207 |
| C2-C3 | 1.532 |
| C3-N4 | 1.442 |
| N4:C5 | 1.380 |
| C5:C6 | 1.370 |
| C6-C7 | 1.490 |
| C7-O8 | 1.422 |
| C6:C9 | 1.433 |
| C9:C10 | 1.400 |
| C10:N11 | 1.325 |
| N11:N12 | 1.349 |
| N12:C13 | 1.325 |
| C13:C14 | 1.395 |
| C2-C15 | 1.501 |
| C15:C16 | 1.396 |
| C16:C17 | 1.388 |
| C17:C18 | 1.390 |
| C18:C19 | 1.390 |
| C19:C20 | 1.388 |
| C20-Br21 | 1.896 |
| C14:N4 | 1.371 |
| C20:C15 | 1.392 |
| C14:C9 | 1.397 |

| angle | value (degrees) |
| --- | --- |
| O1-C2-C3 | 120.3 |
| O1-C2-C15 | 121.7 |
| C3-C2-C15 | 117.8 |
| C2-C3-N4 | 111.7 |
| C3-N4-C5 | 126.6 |
| C3-N4-C14 | 124.3 |
| C5-N4-C14 | 107.7 |
| N4-C5-C6 | 110.7 |
| C5-C6-C7 | 126.9 |
| C5-C6-C9 | 105.7 |
| C7-C6-C9 | 127.3 |
| C6-C7-O8 | 112.8 |
| C6-C9-C10 | 136.6 |
| C6-C9-C14 | 107.3 |

**O=C(Cn1cccc1)[C@@H]1[C@@H]2CC[C@@H](OC(F)(F)F)[C@@H]21**

| bond | length (Å) |
| --- | --- |
| O1=C2 | 1.211 |
| C2-C3 | 1.530 |
| C3-N4 | 1.438 |
| N4:C5 | 1.370 |
| C5:C6 | 1.374 |
| C6:C7 | 1.421 |
| C7:C8 | 1.374 |
| C2-C9 | 1.488 |
| C9-C10 | 1.518 |
| C10-C11 | 1.514 |
| C11-C12 | 1.541 |
| C12-C13 | 1.528 |
| C13-O14 | 1.457 |
| O14-C15 | 1.333 |
| C15-F16 | 1.322 |
| C15-F17 | 1.340 |
| C15-F18 | 1.342 |
| C13-C19 | 1.511 |
| C8:N4 | 1.371 |
| C19-C9 | 1.500 |
| C19-C10 | 1.508 |

| angle | value (degrees) |
| --- | --- |
| O1-C2-C3 | 118.6 |
| O1-C2-C9 | 124.7 |
| C3-C2-C9 | 116.8 |
| C2-C3-N4 | 114.8 |
| C3-N4-C5 | 125.3 |
| C3-N4-C8 | 124.6 |
| C5-N4-C8 | 109.1 |
| N4-C5-C6 | 108.3 |
| C5-C6-C7 | 107.2 |
| C6-C7-C8 | 107.2 |
| C7-C8-N4 | 108.2 |
| C2-C9-C10 | 123.7 |
| C2-C9-C19 | 125.3 |
| C10-C9-C19 | 60.0 |

**O=C(Cn1cccc1)[C@@H]1[C@@H]2CC[C@H](OC(F)(F)F)[C@@H]21**

| bond | length (Å) |
| --- | --- |
| O1=C2 | 1.211 |
| C2-C3 | 1.529 |
| C3-N4 | 1.439 |
| N4:C5 | 1.372 |
| C5:C6 | 1.374 |
| C6:C7 | 1.421 |
| C7:C8 | 1.374 |
| C2-C9 | 1.493 |
| C9-C10 | 1.498 |
| C10-C11 | 1.518 |
| C11-C12 | 1.534 |
| C12-C13 | 1.531 |
| C13-O14 | 1.456 |
| O14-C15 | 1.333 |
| C15-F16 | 1.324 |
| C15-F17 | 1.343 |
| C15-F18 | 1.338 |
| C13-C19 | 1.505 |
| C8:N4 | 1.370 |
| C19-C9 | 1.519 |
| C19-C10 | 1.510 |

| angle | value (degrees) |
| --- | --- |
| O1-C2-C3 | 118.9 |
| O1-C2-C9 | 124.4 |
| C3-C2-C9 | 116.7 |
| C2-C3-N4 | 114.4 |
| C3-N4-C5 | 124.4 |
| C3-N4-C8 | 125.4 |
| C5-N4-C8 | 109.1 |
| N4-C5-C6 | 108.2 |
| C5-C6-C7 | 107.2 |
| C6-C7-C8 | 107.2 |
| C7-C8-N4 | 108.3 |
| C2-C9-C10 | 125.9 |
| C2-C9-C19 | 123.7 |
| C10-C9-C19 | 60.0 |

**O=C(Cn1cccn1)[C@@H]1CCCCN1**

| bond | length (Å) |
| --- | --- |
| O1=C2 | 1.208 |
| C2-C3 | 1.529 |
| C3-N4 | 1.444 |
| N4:C5 | 1.352 |
| C5:C6 | 1.377 |
| C6:C7 | 1.406 |
| C7:N8 | 1.331 |
| C2-C9 | 1.520 |
| C9-C10 | 1.520 |
| C10-C11 | 1.523 |
| C11-C12 | 1.523 |
| C12-C13 | 1.518 |
| C13-N14 | 1.464 |
| N8:N4 | 1.346 |
| N14-C9 | 1.464 |

| angle | value (degrees) |
| --- | --- |
| O1-C2-C3 | 119.1 |
| O1-C2-C9 | 123.0 |
| C3-C2-C9 | 117.8 |
| C2-C3-N4 | 112.7 |
| C3-N4-C5 | 127.1 |
| C3-N4-N8 | 120.2 |
| C5-N4-N8 | 112.3 |
| N4-C5-C6 | 106.9 |
| C5-C6-C7 | 104.4 |
| C6-C7-N8 | 111.6 |
| C7-N8-N4 | 104.8 |
| C2-C9-C10 | 110.9 |
| C2-C9-N14 | 108.7 |
| C10-C9-N14 | 110.5 |

**O=C(Cn1ccnc1)[C@@H]1C[C@@H]2CCCS[C@@H]2C1**

| bond | length (Å) |
| --- | --- |
| O1=C2 | 1.208 |
| C2-C3 | 1.531 |
| C3-N4 | 1.443 |
| N4:C5 | 1.376 |
| C5:C6 | 1.367 |
| C6:N7 | 1.376 |
| N7:C8 | 1.311 |
| C2-C9 | 1.517 |
| C9-C10 | 1.554 |
| C10-C11 | 1.532 |
| C11-C12 | 1.526 |
| C12-C13 | 1.525 |
| C13-C14 | 1.520 |
| C14-S15 | 1.807 |
| S15-C16 | 1.816 |
| C16-C17 | 1.527 |
| C8:N4 | 1.360 |
| C17-C9 | 1.541 |
| C16-C11 | 1.530 |

| angle | value (degrees) |
| --- | --- |
| O1-C2-C3 | 118.0 |
| O1-C2-C9 | 123.6 |
| C3-C2-C9 | 118.5 |
| C2-C3-N4 | 114.5 |
| C3-N4-C5 | 126.2 |
| C3-N4-C8 | 127.3 |
| C5-N4-C8 | 106.5 |
| N4-C5-C6 | 105.7 |
| C5-C6-N7 | 110.5 |
| C6-N7-C8 | 104.9 |
| N7-C8-N4 | 112.5 |
| C2-C9-C10 | 113.5 |
| C2-C9-C17 | 112.3 |
| C10-C9-C17 | 106.2 |